## Enthalpies of isomers, calculated (isolated molecules, 298.15 K)

### C9H12N4O4S (±1.2 kJ/mol)

{"isomer": "CO[C@H]1CC[C@H](S(N)(=O)=O)c2nc(OC#N)[nH]c21", "relative_enthalpy_kj_per_mol": 0}
{"isomer": "CO[C@H]1CC[C@@H](S(N)(=O)=O)c2nc(OC#N)[nH]c21", "relative_enthalpy_kj_per_mol": 1}

### C12H12F2O (±1 kJ/mol)

{"isomer": "C=C(CO/C=C/C(F)F)c1ccccc1", "relative_enthalpy_kj_per_mol": 0}
{"isomer": "C=C(CO/C=C\\C(F)F)c1ccccc1", "relative_enthalpy_kj_per_mol": 4}

### C14H18O (±3 kJ/mol)

{"isomer": "CC[C@H]1CCC(=O)[C@@H](c2ccccc2)C1", "relative_enthalpy_kj_per_mol": 0}
{"isomer": "C=CCC(=O)c1cccc(C(C)(C)C)c1", "relative_enthalpy_kj_per_mol": 64}
{"isomer": "C=C[C@H]1CCC[C@@H](Cc2ccccc2)O1", "relative_enthalpy_kj_per_mol": 85}
{"isomer": "C=C[C@H](O/C=C\\c1ccccc1)C(C)C", "relative_enthalpy_kj_per_mol": 149}
{"isomer": "COc1ccc(C/C=C/C2CCC2)cc1", "relative_enthalpy_kj_per_mol": 195}